Relaxed molecules: calculated positions (Å); atoms in no particular order

C1: at (-0.185, -1.208, 1.923)
H2: at (1.585, -0.782, -2.244)
H3: at (-1.400, 2.496, -0.473)
O4: at (-2.799, 1.325, 0.369)
C5: at (-0.903, -0.615, 0.976)
H6: at (0.295, 1.132, 0.679)
H7: at (1.206, -1.474, -0.668)
O8: at (2.361, 0.248, -0.690)
Cl9: at (1.382, -0.660, 2.429)
C10: at (-1.664, 1.545, 0.025)
H11: at (-0.515, -2.078, 2.466)
H12: at (2.380, 0.114, 0.260)
C13: at (-0.013, 0.215, -1.231)
H14: at (0.117, 1.132, -1.810)
C15: at (-0.510, 0.583, 0.181)
H16: at (-1.873, -1.048, 0.764)
H17: at (-0.772, -0.390, -1.734)
C18: at (1.307, -0.537, -1.220)

SMILES: O=C[C@@H](/C=C\Cl)CCO


O1: at (0.752, 3.166, 1.763)
C2: at (-1.524, -1.378, -0.813)
H3: at (0.997, -4.345, 0.094)
H4: at (1.117, -2.272, 1.285)
H5: at (1.060, 3.142, 0.853)
H6: at (-0.305, -3.683, -1.028)
C7: at (0.205, 1.893, 2.073)
H8: at (-4.310, 0.423, -1.861)
C9: at (-3.533, -0.322, -2.002)
H10: at (2.102, 1.045, 2.561)
H11: at (-0.114, 0.875, -0.563)
C12: at (1.223, 0.765, 1.975)
H13: at (0.925, -0.319, -1.329)
H14: at (-3.010, -0.132, -2.940)
C15: at (0.363, -3.519, -0.194)
H16: at (0.798, -0.122, 2.449)
C17: at (2.511, 1.508, -0.043)
H18: at (-1.150, -1.560, -1.824)
H19: at (-3.972, -1.316, -2.074)
H20: at (-0.838, -0.781, 1.098)
C21: at (0.515, 0.004, -0.368)
H22: at (3.352, 1.816, 0.571)
H23: at (-0.143, 1.969, 3.102)
H24: at (2.341, -0.454, 0.644)
H25: at (2.994, 2.907, -1.534)
H26: at (-2.077, -2.281, -0.532)
C27: at (1.670, 0.406, 0.545)
C28: at (2.319, 2.128, -1.209)
O29: at (-2.584, 0.620, -0.035)
H30: at (1.501, 1.878, -1.869)
H31: at (-0.669, 1.681, 1.450)
C32: at (-0.386, -1.124, 0.164)
C33: at (-2.546, -0.262, -0.865)
C34: at (0.417, -2.359, 0.460)

SMILES: C=C[C@H](CC(C)=O)C[C@@H](C=C)CCO